**Isomers of C10H10F4O2 (calculated, gas phase, 298.15 K, machine-learned potential, ±0.7 kcal/mol)**

isomer,ΔH relative to the lowest isomer listed (kcal/mol)
COc1ccc([C@@H](F)COC(F)(F)F)cc1,7.0
CO[C@@](O)(CF)c1ccc(C(F)(F)F)cc1,1.5
OC[C@@H](COC(F)(F)F)c1ccc(F)cc1,0.0